Molecules relaxed and distorted, computed positions (Å). Atoms in the order of the SMILES, hydrogens last

**C=CO[C@@H](/C=C/c1ccc(F)cc1)P(C)C**

47.3 kJ/mol higher:
{"atoms": ["C", "C", "O", "C", "C", "C", "C", "C", "C", "C", "F", "C", "C", "P", "C", "C", "H", "H", "H", "H", "H", "H", "H", "H", "H", "H", "H", "H", "H", "H", "H", "H"],
 "positions": [[-0.224, 3.298, -0.397], [0.98, 2.798, -0.437], [1.483, 1.699, 0.259], [0.642, 1.172, 1.253], [-0.41, 0.193, 0.702], [-0.429, -0.225, -0.544], [-1.39, -1.171, -1.114], [-2.228, -1.966, -0.386], [-3.16, -2.795, -0.975], [-3.186, -2.905, -2.326], [-4.051, -3.762, -2.879], [-2.345, -2.148, -3.132], [-1.427, -1.305, -2.545], [1.691, 0.224, 2.533], [2.883, 1.566, 2.894], [2.638, -0.792, 1.389], [-0.455, 4.183, -0.96], [-1.028, 2.849, 0.233], [1.769, 3.167, -1.058], [0.146, 1.921, 1.783], [-1.085, -0.159, 1.396], [0.33, 0.204, -1.247], [-2.203, -1.903, 0.732], [-3.847, -3.347, -0.343], [-2.379, -2.277, -4.202], [-0.773, -0.728, -3.131], [3.705, 1.153, 3.527], [2.398, 2.38, 3.445], [3.35, 1.955, 1.98], [3.46, -1.331, 1.967], [3.181, -0.206, 0.651], [2.045, -1.522, 0.89]]}

Relaxed:
{"atoms": ["C", "C", "O", "C", "C", "C", "C", "C", "C", "C", "F", "C", "C", "P", "C", "C", "H", "H", "H", "H", "H", "H", "H", "H", "H", "H", "H", "H", "H", "H", "H", "H"],
 "positions": [[-0.245, 3.282, -0.389], [0.985, 2.773, -0.432], [1.476, 1.705, 0.253], [0.642, 1.135, 1.254], [-0.385, 0.195, 0.705], [-0.418, -0.224, -0.563], [-1.381, -1.171, -1.137], [-2.25, -1.942, -0.356], [-3.153, -2.816, -0.94], [-3.18, -2.921, -2.321], [-4.053, -3.769, -2.889], [-2.335, -2.187, -3.13], [-1.437, -1.315, -2.525], [1.679, 0.234, 2.518], [2.885, 1.562, 2.899], [2.689, -0.799, 1.389], [-0.459, 4.15, -0.991], [-1.043, 2.858, 0.199], [1.759, 3.194, -1.058], [0.147, 1.943, 1.806], [-1.106, -0.161, 1.432], [0.313, 0.18, -1.253], [-2.214, -1.873, 0.722], [-3.825, -3.417, -0.345], [-2.383, -2.301, -4.202], [-0.768, -0.731, -3.142], [3.67, 1.149, 3.532], [2.391, 2.358, 3.455], [3.328, 1.973, 1.994], [3.437, -1.327, 1.979], [3.184, -0.2, 0.627], [2.051, -1.539, 0.909]]}

**CC1(C)OCCO1**

131.2 kJ/mol higher:
{"atoms": ["C", "C", "C", "O", "C", "C", "O", "H", "H", "H", "H", "H", "H", "H", "H", "H", "H"],
 "positions": [[-0.39, 0.084, 1.81], [-0.199, 0.324, 0.299], [-0.714, 1.628, -0.019], [1.226, 0.143, -0.012], [1.29, -0.66, -1.221], [0.022, -1.628, -1.016], [-0.94, -0.658, -0.436], [0.295, 0.693, 2.339], [-0.043, -0.923, 2.028], [-1.327, 0.236, 2.09], [-0.494, 1.825, -1.265], [-0.239, 2.438, 0.457], [-1.789, 1.773, 0.087], [1.129, -0.041, -2.125], [2.237, -1.145, -1.157], [0.359, -2.289, -0.317], [-0.394, -2.001, -1.867]]}

Relaxed:
{"atoms": ["C", "C", "C", "O", "C", "C", "O", "H", "H", "H", "H", "H", "H", "H", "H", "H", "H"],
 "positions": [[-0.331, 0.067, 1.805], [-0.198, 0.331, 0.322], [-0.724, 1.69, -0.086], [1.178, 0.2, -0.028], [1.249, -0.635, -1.172], [0.063, -1.549, -0.963], [-0.902, -0.654, -0.431], [0.288, 0.767, 2.363], [-0.003, -0.946, 2.027], [-1.368, 0.184, 2.113], [-0.541, 1.848, -1.147], [-0.223, 2.47, 0.483], [-1.795, 1.744, 0.097], [1.139, -0.054, -2.091], [2.211, -1.141, -1.168], [0.296, -2.343, -0.25], [-0.339, -1.979, -1.877]]}

**C#CC(CN)CN**

56.1 kJ/mol higher:
{"atoms": ["C", "C", "C", "C", "N", "C", "N", "H", "H", "H", "H", "H", "H", "H", "H", "H", "H"],
 "positions": [[0.609, -2.823, -0.031], [0.452, -1.679, 0.318], [0.268, -0.262, 0.813], [1.208, 0.615, -0.103], [0.932, 2.021, 0.173], [-1.22, 0.119, 0.467], [-1.532, 0.157, -0.96], [0.759, -3.833, -0.319], [0.454, -0.154, 1.75], [2.223, 0.387, 0.22], [1.132, 0.36, -1.162], [0.15, 2.321, -0.395], [1.72, 2.588, -0.104], [-1.362, 1.119, 0.877], [-1.852, -0.569, 1.039], [-1.415, -0.767, -1.358], [-2.499, 0.413, -1.099]]}

Relaxed:
{"atoms": ["C", "C", "C", "C", "N", "C", "N", "H", "H", "H", "H", "H", "H", "H", "H", "H", "H"],
 "positions": [[0.609, -2.823, -0.031], [0.452, -1.679, 0.318], [0.242, -0.277, 0.686], [1.208, 0.615, -0.103], [0.932, 2.021, 0.173], [-1.22, 0.119, 0.467], [-1.532, 0.157, -0.96], [0.759, -3.833, -0.319], [0.454, -0.154, 1.75], [2.223, 0.387, 0.22], [1.132, 0.36, -1.162], [0.15, 2.321, -0.395], [1.72, 2.588, -0.104], [-1.362, 1.119, 0.877], [-1.852, -0.569, 1.039], [-1.415, -0.767, -1.358], [-2.499, 0.413, -1.099]]}

**CO/C(COC(F)(F)F)=N\COc1ccccc1**

255.4 kJ/mol higher:
{"atoms": ["C", "O", "C", "C", "O", "C", "F", "F", "F", "N", "C", "O", "C", "C", "C", "C", "C", "C", "H", "H", "H", "H", "H", "H", "H", "H", "H", "H", "H", "H"],
 "positions": [[2.754, -1.598, 2.144], [2.109, -0.584, 1.533], [1.399, -0.756, 0.307], [1.377, -2.119, -0.213], [0.625, -2.958, 0.514], [0.717, -4.24, 0.221], [1.966, -4.876, 0.41], [0.39, -4.603, -0.941], [0.033, -5.019, 1.141], [0.762, 0.136, -0.281], [1.016, 1.511, 0.239], [0.405, 2.44, -0.581], [-0.931, 2.548, -0.821], [-1.877, 1.567, -0.133], [-3.178, 1.771, -0.429], [-3.66, 2.832, -1.183], [-2.74, 3.624, -1.8], [-1.378, 3.663, -1.587], [3.263, -1.193, 3.006], [2.072, -2.346, 2.446], [3.504, -2.075, 1.514], [0.856, -2.082, -1.256], [2.477, -2.514, -0.389], [2.015, 1.86, 0.487], [0.466, 1.468, 1.273], [-1.494, 0.739, 0.414], [-3.879, 1.094, 0.034], [-4.796, 2.997, -1.383], [-3.069, 4.501, -2.408], [-0.692, 4.253, -2.019]]}

Relaxed:
{"atoms": ["C", "O", "C", "C", "O", "C", "F", "F", "F", "N", "C", "O", "C", "C", "C", "C", "C", "C", "H", "H", "H", "H", "H", "H", "H", "H", "H", "H", "H", "H"],
 "positions": [[2.747, -1.628, 2.122], [2.037, -0.562, 1.486], [1.405, -0.772, 0.309], [1.389, -2.138, -0.308], [0.654, -3.009, 0.57], [0.742, -4.311, 0.262], [1.996, -4.772, 0.367], [0.344, -4.571, -0.985], [-0.017, -4.988, 1.1], [0.837, 0.176, -0.308], [0.919, 1.489, 0.286], [0.402, 2.461, -0.587], [-0.953, 2.51, -0.753], [-1.854, 1.624, -0.17], [-3.219, 1.794, -0.399], [-3.687, 2.823, -1.201], [-2.773, 3.697, -1.787], [-1.414, 3.544, -1.566], [3.282, -1.165, 2.944], [2.061, -2.38, 2.501], [3.465, -2.086, 1.444], [0.883, -2.06, -1.265], [2.397, -2.528, -0.447], [1.956, 1.778, 0.453], [0.391, 1.513, 1.243], [-1.515, 0.796, 0.432], [-3.915, 1.102, 0.056], [-4.746, 2.944, -1.373], [-3.121, 4.504, -2.416], [-0.693, 4.215, -2.008]]}

**COc1ccc(-c2ccc([C@@H]3CO3)cc2)cc1**

Relaxed:
{"atoms": ["C", "O", "C", "C", "C", "C", "C", "C", "C", "C", "C", "C", "O", "C", "C", "C", "C", "H", "H", "H", "H", "H", "H", "H", "H", "H", "H", "H", "H", "H", "H"],
 "positions": [[3.981, -1.69, -4.024], [3.969, -1.854, -2.62], [2.916, -1.319, -1.948], [2.919, -1.509, -0.564], [1.89, -1.001, 0.207], [0.831, -0.29, -0.371], [-0.261, 0.255, 0.462], [-1.583, 0.258, 0.007], [-2.609, 0.772, 0.788], [-2.337, 1.298, 2.05], [-3.425, 1.817, 2.915], [-4.629, 1.026, 3.19], [-4.667, 2.129, 2.284], [-1.022, 1.31, 2.507], [0.002, 0.791, 1.724], [0.846, -0.111, -1.751], [1.875, -0.616, -2.544], [4.032, -0.635, -4.298], [4.87, -2.199, -4.378], [3.098, -2.14, -4.482], [3.73, -2.066, -0.12], [1.895, -1.177, 1.275], [-1.813, -0.163, -0.962], [-3.627, 0.778, 0.422], [-3.118, 2.538, 3.665], [-5.171, 1.174, 4.115], [-4.719, 0.052, 2.725], [-0.795, 1.734, 3.476], [1.021, 0.829, 2.086], [0.054, 0.455, -2.224], [1.853, -0.444, -3.609]]}

628.2 kJ/mol higher:
{"atoms": ["C", "O", "C", "C", "C", "C", "C", "C", "C", "C", "C", "C", "O", "C", "C", "C", "C", "H", "H", "H", "H", "H", "H", "H", "H", "H", "H", "H", "H", "H", "H"],
 "positions": [[4.15, -1.597, -3.967], [3.759, -1.864, -2.635], [2.956, -1.402, -1.942], [2.877, -1.489, -0.46], [1.915, -1.076, 0.192], [0.878, -0.303, -0.391], [-0.346, 0.098, 0.417], [-1.575, 0.293, 0.064], [-2.662, 0.867, 0.807], [-2.298, 1.246, 2.134], [-3.474, 1.793, 2.853], [-4.564, 0.981, 3.172], [-4.696, 2.127, 2.342], [-1.011, 1.26, 2.613], [-0.008, 0.875, 1.733], [0.861, -0.193, -1.721], [1.847, -0.615, -2.493], [4.026, -0.579, -4.371], [4.842, -2.14, -4.398], [3.104, -2.215, -4.444], [3.712, -2.011, 0.007], [1.856, -1.278, 1.306], [-1.897, -0.254, -1.017], [-3.574, 0.741, 0.293], [-3.173, 2.443, 3.657], [-5.259, 1.129, 4.079], [-4.718, 0.038, 2.681], [-0.776, 1.739, 3.44], [0.996, 0.771, 2.042], [-0.019, 0.322, -2.112], [1.833, -0.426, -3.612]]}

**C#C/C=C/C=N\[S@@](C)=O**

Relaxed:
{"atoms": ["C", "C", "C", "C", "C", "N", "S", "C", "O", "H", "H", "H", "H", "H", "H", "H"],
 "positions": [[4.066, -0.69, -1.558], [3.16, -0.743, -0.762], [2.117, -0.814, 0.199], [0.831, -0.523, -0.073], [-0.147, -0.644, 1.001], [-1.413, -0.436, 1.001], [-2.294, -0.018, -0.372], [-3.099, 1.361, 0.444], [-1.5, 0.575, -1.463], [4.853, -0.638, -2.269], [2.397, -1.121, 1.201], [0.514, -0.207, -1.055], [0.26, -0.971, 1.957], [-3.642, 1.0, 1.312], [-2.329, 2.077, 0.726], [-3.774, 1.794, -0.289]]}

15.7 kJ/mol higher:
{"atoms": ["C", "C", "C", "C", "C", "N", "S", "C", "O", "H", "H", "H", "H", "H", "H", "H"],
 "positions": [[4.066, -0.69, -1.558], [3.16, -0.743, -0.762], [2.117, -0.814, 0.199], [0.831, -0.523, -0.073], [-0.147, -0.644, 1.001], [-1.413, -0.436, 1.001], [-2.294, -0.018, -0.372], [-3.099, 1.361, 0.444], [-1.5, 0.575, -1.463], [4.853, -0.638, -2.269], [2.425, -1.15, 1.301], [0.514, -0.207, -1.055], [0.26, -0.971, 1.957], [-3.642, 1.0, 1.312], [-2.329, 2.077, 0.726], [-3.774, 1.794, -0.289]]}